**Conformers, calculated (gas phase, atoms numbered as in the SMILES, hydrogens last, from a machine-learned potential, ±0.4 kJ/mol)**

CCC/C(CC(=O)O)=N\C:

{"conformer": "1", "shape": "C1-C2-C3-C4 -179°; C2-C3-C4-C5 88°; C3-C4-C5-C6 -168°; C4-C5-C6-O7 169°; C5-C6-O8-H20 4°; hydrogen bond O8-H···N9 1.69 Å", "relative_energy_kj_per_mol": 0.00}
{"conformer": "2", "shape": "C1-C2-C3-C4 62°; C2-C3-C4-C5 63°; C3-C4-C5-C6 160°; C4-C5-C6-O7 -161°; C5-C6-O8-H20 -7°; hydrogen bond O8-H···N9 1.70 Å", "relative_energy_kj_per_mol": 1.45}
{"conformer": "3", "shape": "C1-C2-C3-C4 61°; C2-C3-C4-C5 -97°; C3-C4-C5-C6 162°; C4-C5-C6-O7 -162°; C5-C6-O8-H20 -7°; hydrogen bond O8-H···N9 1.70 Å", "relative_energy_kj_per_mol": 3.75}
{"conformer": "4", "shape": "C1-C2-C3-C4 178°; C2-C3-C4-C5 -86°; C3-C4-C5-C6 -71°; C4-C5-C6-O7 1°; C5-C6-O8-H20 179°", "relative_energy_kj_per_mol": 10.92}

O=C(NBr)NC(F)(F)F:

{"conformer": "1", "shape": "O1-C2-N3-Br4 -153°; O1-C2-N5-C6 -5°; C2-N5-C6-F7 -59°", "relative_energy_kj_per_mol": 0.00}
{"conformer": "2", "shape": "O1-C2-N3-Br4 13°; O1-C2-N5-C6 154°; C2-N5-C6-F7 -174°", "relative_energy_kj_per_mol": 2.86}
{"conformer": "3", "shape": "O1-C2-N3-Br4 -13°; O1-C2-N5-C6 -8°; C2-N5-C6-F7 -176°", "relative_energy_kj_per_mol": 9.05}
{"conformer": "4", "shape": "O1-C2-N3-Br4 -138°; O1-C2-N5-C6 -148°; C2-N5-C6-F7 -107°", "relative_energy_kj_per_mol": 17.49}
{"conformer": "5", "shape": "O1-C2-N3-Br4 122°; O1-C2-N5-C6 133°; C2-N5-C6-F7 -45°", "relative_energy_kj_per_mol": 18.05}

CC(=O)Oc1ccc(Cc2ccccc2)s1:

{"conformer": "1", "shape": "C1-C2-O4-C5 179°; C2-O4-C5-C6 10°; C7-C8-C9-C10 -124°; C8-C9-C10-C11 51°", "relative_energy_kj_per_mol": 0.00}
{"conformer": "2", "shape": "C1-C2-O4-C5 180°; C2-O4-C5-C6 -1°; C7-C8-C9-C10 114°; C8-C9-C10-C11 124°", "relative_energy_kj_per_mol": 0.05}
{"conformer": "3", "shape": "C1-C2-O4-C5 -180°; C2-O4-C5-C6 -22°; C7-C8-C9-C10 -123°; C8-C9-C10-C11 58°", "relative_energy_kj_per_mol": 0.32}
{"conformer": "4", "shape": "C1-C2-O4-C5 -179°; C2-O4-C5-C6 -5°; C7-C8-C9-C10 -4°; C8-C9-C10-C11 -83°", "relative_energy_kj_per_mol": 0.44}

C=CCCC(N)(OC)OC:

{"conformer": "1", "shape": "C1-C2-C3-C4 -1°; C2-C3-C4-C5 -174°; C3-C4-C5-N6 -67°; C4-C5-N6-H18 163°; C4-C5-O7-C8 60°", "relative_energy_kj_per_mol": 0.00}
{"conformer": "2", "shape": "C1-C2-C3-C4 128°; C2-C3-C4-C5 -73°; C3-C4-C5-N6 66°; C4-C5-N6-H18 41°; C4-C5-O7-C8 -180°", "relative_energy_kj_per_mol": 0.29}
{"conformer": "3", "shape": "C1-C2-C3-C4 -130°; C2-C3-C4-C5 57°; C3-C4-C5-N6 42°; C4-C5-N6-H18 162°; C4-C5-O7-C8 176°", "relative_energy_kj_per_mol": 0.90}
{"conformer": "4", "shape": "C1-C2-C3-C4 119°; C2-C3-C4-C5 -180°; C3-C4-C5-N6 -59°; C4-C5-N6-H18 -79°; C4-C5-O7-C8 179°", "relative_energy_kj_per_mol": 1.60}
{"conformer": "5", "shape": "C1-C2-C3-C4 -117°; C2-C3-C4-C5 178°; C3-C4-C5-N6 69°; C4-C5-N6-H18 -58°; C4-C5-O7-C8 -55°", "relative_energy_kj_per_mol": 2.60}

CO[C@](O)(CC(C)(C)C)Oc1ccccc1:

{"conformer": "1", "shape": "C1-O2-C3-O4 -175°; O2-C3-O4-H20 42°; O2-C3-C5-C6 162°; C3-C5-C6-C7 47°; O2-C3-O10-C11 -76°", "relative_energy_kj_per_mol": 0.00}
{"conformer": "2", "shape": "C1-O2-C3-O4 -57°; O2-C3-O4-H20 93°; O2-C3-C5-C6 -177°; C3-C5-C6-C7 63°; O2-C3-O10-C11 56°", "relative_energy_kj_per_mol": 0.44}
{"conformer": "3", "shape": "C1-O2-C3-O4 -168°; O2-C3-O4-H20 47°; O2-C3-C5-C6 54°; C3-C5-C6-C7 58°; O2-C3-O10-C11 -74°", "relative_energy_kj_per_mol": 1.25}
{"conformer": "4", "shape": "C1-O2-C3-O4 -176°; O2-C3-O4-H20 46°; O2-C3-C5-C6 69°; C3-C5-C6-C7 -49°; O2-C3-O10-C11 175°", "relative_energy_kj_per_mol": 3.27}